**Deprotonation enthalpies (calculated, gas phase, 298.15 K, ±0.5 kcal/mol)**

**C=CCC(CC#N)=NO**

| ion formed | atom | deprotonation enthalpy (kcal/mol) |
| --- | --- | --- |
| C=CCC([CH-]C#N)=NO | C | 344.8 |
| C=CCC(CC#N)=N[O-] | O | 348.7 |

**CC(=O)CC(C)=S**

| ion formed | atom | deprotonation enthalpy (kcal/mol) |
| --- | --- | --- |
| CC(=O)[CH-]C(C)=S | C | 330.6 |
| [CH2-]C(=O)CC(C)=S | C | 356.3 |

**ON=Cn1nnnc1O**

| ion formed | atom | deprotonation enthalpy (kcal/mol) |
| --- | --- | --- |
| [O-]c1nnnn1C=NO | O | 312.2 |

**C=CC=CC(=O)CN**

| ion formed | atom | deprotonation enthalpy (kcal/mol) |
| --- | --- | --- |
| C=CC=CC(=O)[CH-]N | C | 355.0 |
| C=CC=CC(=O)C[NH-] | N | 376.9 |